# Calculated tautomers (gas phase, 298.15 K, from a machine-learned potential, ±0.6 kcal/mol)

| tautomer A | tautomer B | ΔH (A to B) (kcal/mol) | ΔG (A to B) (kcal/mol) | B at equilibrium (%) |
| --- | --- | --- | --- | --- |
| C=C(O)N=Cc1ccc(C#N)cc1 | CC(=O)N=Cc1ccc(C#N)cc1 | -13.7 | -14.5 | >99 |